## Calculated reaction thermochemistry (isolated molecules, 298.15 K, ±2 kJ/mol)

| reaction | type | heat of reaction (kJ/mol) | ΔG (kJ/mol) |
| --- | --- | --- | --- |
| N#CC1C=CC=CC=C1 + O (water) → N#CC1C=CCC(O)C=C1 | addition of water to the C=C bond | 8 | 54 |
| [SiH3]C1CCCCC1 (silylcyclohexane) + ClCl (chlorine) → [SiH3]C1(Cl)CCCCC1 + Cl (hydrogen chloride) | chlorination of a saturated carbon | -133 | -129 |